## Computed proton affinities of c1ccc(C2CCCC(c3ccccc3)N2)cc1 (isolated molecules, 298.15 K, machine-learned potential, ±0.7 kcal/mol)

ion formed: atom | proton affinity (kcal/mol)
c1ccc(C2CCCC(c3ccccc3)[NH2+]2)cc1: N | 233.5